**Geometry and vibrations, calculated (gas phase, Å, at the energy minimum)**

**FC(F)(F)c1cocc1-c1ccccc1, C11H7F3O**

22
C11H7F3O
F 0.200 -0.882 -2.916
C 0.884 -1.570 -1.986
F 1.307 -2.695 -2.577
F 1.962 -0.842 -1.685
C 0.064 -1.878 -0.789
C -0.371 -3.120 -0.467
O -1.065 -3.092 0.689
C -1.066 -1.801 1.115
C -0.387 -0.993 0.258
C -0.176 0.452 0.432
C 0.135 0.954 1.698
C 0.302 2.319 1.896
C 0.172 3.199 0.828
C -0.130 2.707 -0.437
C -0.306 1.343 -0.635
H -0.253 -4.076 -0.941
H -1.601 -1.602 2.025
H 0.265 0.267 2.523
H 0.545 2.692 2.881
H 0.308 4.261 0.979
H -0.234 3.385 -1.271
H -0.557 0.972 -1.618

Harmonic vibrations (cm^-1): 36, 48, 84, 117, 149, 171, 276, 303, 324, 403, 411, 428, 478, 530, 574, 605, 620, 631, 690, 701, 710, 751, 769, 804, 838, 861, 896, 937, 986, 992, 1008, 1018, 1053, 1089, 1102, 1122, 1166, 1174, 1182, 1205, 1218, 1251, 1310, 1320, 1351, 1366, 1429, 1483, 1528, 1599, 1623, 1647, 1663, 3180, 3188, 3198, 3208, 3216, 3286, 3296
Zero-point energy: 98.1 kcal/mol
Entropy at 298.15 K (vibrations below 60 cm^-1 counted as 60): 452.7 J/(mol K)
Rotational constants (GHz): 0.988, 0.464, 0.351

**CC(=O)OC=C=CCC#N, C7H7NO2**

17
C7H7NO2
C 0.367 -2.837 -2.288
C -0.687 -2.034 -1.594
O -1.857 -2.286 -1.541
O -0.126 -0.933 -1.011
C -1.000 -0.084 -0.354
C -0.545 0.984 0.246
C -0.139 2.064 0.857
C 0.239 2.087 2.319
C 1.589 2.618 2.521
N 2.652 3.046 2.667
H 1.154 -3.098 -1.583
H 0.815 -2.236 -3.076
H -0.081 -3.731 -2.706
H -2.041 -0.366 -0.387
H -0.069 3.001 0.317
H 0.184 1.085 2.740
H -0.456 2.721 2.872

Harmonic vibrations (cm^-1): 28, 34, 66, 88, 126, 147, 185, 279, 326, 358, 382, 488, 542, 577, 598, 644, 776, 883, 921, 942, 951, 996, 1041, 1072, 1096, 1184, 1229, 1255, 1302, 1341, 1411, 1466, 1471, 1480, 1487, 1822, 2047, 2300, 3060, 3068, 3121, 3144, 3157, 3186, 3222
Zero-point energy: 79.1 kcal/mol
Entropy at 298.15 K (vibrations below 60 cm^-1 counted as 60): 439.0 J/(mol K)
Rotational constants (GHz): 3.797, 0.440, 0.407